Conformers, calculated (isolated molecules, atoms numbered as in the SMILES, hydrogens last, ±0.4 kJ/mol)

O[C@H]1[C@H]2CCC[C@@H]12

conformer: shape | relative energy (kJ/mol)
1: H8-O1-C2-C3 -148° | 0.0
2: H8-O1-C2-C3 -146° | 6.8
3: H8-O1-C2-C3 -37° | 13.8

NC(=O)c1cc(/C=C/c2n[nH]nc2C(=O)O)c(N)c(C(F)F)n1

1: H24-N1-C2-O3 -1°; N1-C2-C4-C5 180°; C5-C6-C7-C8 -35°; C7-C8-C9-N10 -155°; N12-C13-C14-O15 -176° | 0.0
2: H24-N1-C2-O3 -179°; N1-C2-C4-C5 180°; C5-C6-C7-C8 155°; C7-C8-C9-N10 12°; N12-C13-C14-O15 -174° | 2.1
3: H24-N1-C2-O3 1°; N1-C2-C4-C5 -178°; C5-C6-C7-C8 -29°; C7-C8-C9-N10 4°; N12-C13-C14-O15 -1° | 6.6
4: H24-N1-C2-O3 0°; N1-C2-C4-C5 180°; C5-C6-C7-C8 -32°; C7-C8-C9-N10 0°; N12-C13-C14-O15 179° | 11.5

O=C(c1ccccc1)c1nc2nccnc2s1

1: O1-C2-C3-C4 -13°; O1-C2-C9-N10 171° | 0.0
2: O1-C2-C3-C4 21°; O1-C2-C9-N10 43° | 21.2

O=[N+]([O-])/C=C/CCc1ccccc1

1: O1-N2-C4-C5 -179°; C4-C5-C6-C7 110°; C5-C6-C7-C8 -65°; C6-C7-C8-C9 97° | 0.0
2: O1-N2-C4-C5 179°; C4-C5-C6-C7 120°; C5-C6-C7-C8 63°; C6-C7-C8-C9 78° | 1.0
3: O1-N2-C4-C5 179°; C4-C5-C6-C7 -119°; C5-C6-C7-C8 -179°; C6-C7-C8-C9 -91° | 1.9
4: O1-N2-C4-C5 -1°; C4-C5-C6-C7 0°; C5-C6-C7-C8 -180°; C6-C7-C8-C9 89° | 2.1
5: O1-N2-C4-C5 -178°; C4-C5-C6-C7 1°; C5-C6-C7-C8 65°; C6-C7-C8-C9 44° | 5.1

O=[N+]([O-])/C=C\CCc1ccccc1

1: O1-N2-C4-C5 -162°; C4-C5-C6-C7 -92°; C5-C6-C7-C8 -58°; C6-C7-C8-C9 100° | 0.0
2: O1-N2-C4-C5 18°; C4-C5-C6-C7 -90°; C5-C6-C7-C8 179°; C6-C7-C8-C9 -82° | 0.2
3: O1-N2-C4-C5 17°; C4-C5-C6-C7 111°; C5-C6-C7-C8 -60°; C6-C7-C8-C9 -59° | 2.0
4: O1-N2-C4-C5 161°; C4-C5-C6-C7 -146°; C5-C6-C7-C8 -60°; C6-C7-C8-C9 -70° | 2.5

C=C[C@@H](S/C=C/c1ccccc1)c1cccs1

1: C1-C2-C3-S4 118°; C2-C3-S4-C5 70°; C3-S4-C5-C6 -141°; C5-C6-C7-C8 -164°; C2-C3-C13-C14 12° | 0.0
2: C1-C2-C3-S4 110°; C2-C3-S4-C5 172°; C3-S4-C5-C6 145°; C5-C6-C7-C8 175°; C2-C3-C13-C14 116° | 0.8
3: C1-C2-C3-S4 113°; C2-C3-S4-C5 -61°; C3-S4-C5-C6 -148°; C5-C6-C7-C8 -170°; C2-C3-C13-C14 -65° | 1.8
4: C1-C2-C3-S4 114°; C2-C3-S4-C5 -60°; C3-S4-C5-C6 155°; C5-C6-C7-C8 172°; C2-C3-C13-C14 126° | 3.5
5: C1-C2-C3-S4 114°; C2-C3-S4-C5 -63°; C3-S4-C5-C6 146°; C5-C6-C7-C8 -15°; C2-C3-C13-C14 -60° | 4.1